One bond to hydrogen stretched or pressed, computed positions (bohr) and forces (hartree/bohr, ±0.00018). Atoms in the order of the SMILES, hydrogens last

| molecule | bond | relaxed length (bohr) | length (bohr) | force on H, away from its neighbour (hartree/bohr) | energy above the relaxed shape (hartree) |
| --- | --- | --- | --- | --- | --- |
| CN(C)C=C=CCCO | C1–H12 | 2.055 | 2.672 | -0.0877 | 0.0366 |
| C=CCC/N=C(\CC(=O)OC)OC | C4–H19 | 2.070 | 2.484 | -0.0723 | 0.0185 |
| CC(=O)C[C@H]1C=CCC[C@H]1C#N | C8–H22 | 2.068 | 2.482 | -0.0737 | 0.0188 |

## CN(C)C=C=CCCO

22
positions, forces
C 2.108 4.186 3.552 0.0531 0.0219 -0.0377
N 1.161 1.916 2.336 0.0055 0.0046 -0.0031
C -0.901 0.747 3.718 0.0000 0.0022 0.0013
C 0.749 2.189 -0.267 -0.0003 0.0001 -0.0014
C -1.042 1.056 -1.575 0.0002 -0.0004 0.0004
C -2.564 -0.414 -2.860 0.0000 0.0003 0.0001
C -1.876 -3.038 -3.735 0.0002 -0.0004 -0.0004
C 0.843 -3.796 -3.214 -0.0005 -0.0002 -0.0001
O 1.384 -4.067 -0.602 0.0002 0.0001 0.0003
H 0.657 5.659 3.702 0.0044 0.0026 -0.0041
H 2.766 3.717 5.443 0.0044 0.0013 -0.0026
H 4.169 5.153 2.154 -0.0676 -0.0312 0.0464
H -2.603 1.934 3.697 0.0002 -0.0005 0.0000
H -0.311 0.450 5.663 0.0000 -0.0003 0.0006
H -1.369 -1.069 2.881 0.0003 -0.0003 -0.0005
H 2.098 3.407 -1.211 -0.0001 -0.0003 0.0005
H -4.448 0.244 -3.334 0.0000 0.0001 0.0000
H -3.138 -4.399 -2.827 -0.0001 0.0000 0.0000
H -2.223 -3.177 -5.769 0.0000 0.0000 0.0005
H 2.128 -2.433 -4.084 0.0001 0.0002 0.0000
H 1.204 -5.636 -4.063 0.0000 0.0000 -0.0001
H 1.684 -2.409 0.072 0.0000 -0.0001 -0.0002

## C=CCC/N=C(\CC(=O)OC)OC

28
positions, forces
C 6.227 0.022 1.785 -0.0008 0.0010 0.0000
C 4.487 1.796 2.198 0.0013 -0.0007 -0.0004
C 2.517 1.678 4.222 -0.0010 0.0030 -0.0038
C -0.120 1.142 3.153 -0.0117 0.0361 -0.0438
N -0.291 -1.454 2.312 -0.0002 0.0073 -0.0009
C -0.349 -1.957 -0.021 -0.0004 -0.0008 -0.0017
C -0.249 -0.183 -2.238 0.0002 -0.0007 -0.0006
C -2.783 1.008 -2.788 0.0000 0.0002 0.0003
O -4.680 0.730 -1.571 -0.0002 -0.0006 -0.0002
O -2.632 2.474 -4.851 0.0001 0.0002 -0.0004
C -4.952 3.699 -5.520 -0.0002 -0.0002 0.0006
O -0.545 -4.361 -0.846 0.0001 0.0006 0.0007
C -0.781 -6.221 1.087 0.0006 -0.0003 0.0005
H 6.337 -1.640 2.970 0.0001 -0.0005 0.0002
H 7.582 0.193 0.266 0.0000 -0.0001 0.0002
H 4.432 3.436 0.965 -0.0004 0.0000 0.0003
H 2.984 0.199 5.578 -0.0006 -0.0008 0.0000
H 2.455 3.474 5.235 -0.0003 0.0000 0.0000
H -0.661 2.801 1.385 0.0155 -0.0463 0.0534
H -1.510 1.393 4.651 -0.0016 0.0028 -0.0036
H 1.118 1.320 -1.917 -0.0002 -0.0003 -0.0003
H 0.359 -1.216 -3.909 -0.0002 -0.0003 0.0003
H -5.588 4.905 -3.983 0.0000 0.0000 -0.0002
H -6.404 2.302 -5.921 0.0001 0.0000 0.0000
H -4.529 4.807 -7.188 0.0001 0.0001 -0.0002
H -1.005 -8.008 0.107 0.0001 0.0002 0.0000
H -2.415 -5.822 2.268 -0.0001 0.0000 -0.0001
H 0.900 -6.245 2.274 -0.0004 0.0000 -0.0003

## CC(=O)C[C@H]1C=CCC[C@H]1C#N

25
positions, forces
C 4.083 -5.430 1.767 -0.0001 0.0000 -0.0001
C 2.621 -3.838 -0.080 -0.0003 -0.0001 0.0007
O 3.352 -3.475 -2.220 0.0002 0.0001 -0.0008
C 0.174 -2.710 0.887 0.0004 0.0001 0.0003
C -0.926 -0.662 -0.810 -0.0005 0.0002 -0.0003
C -3.488 0.136 0.137 0.0018 -0.0008 -0.0005
C -4.297 2.522 0.202 0.0012 0.0048 0.0022
C -2.771 4.714 -0.748 0.0197 0.0314 0.0485
C -0.555 3.830 -2.354 0.0020 0.0023 0.0034
C 0.844 1.634 -1.088 0.0000 -0.0003 -0.0001
C 1.830 2.420 1.383 0.0005 0.0007 0.0013
N 2.593 3.014 3.345 -0.0003 -0.0006 -0.0012
H 4.888 -4.194 3.207 0.0001 0.0000 0.0001
H 2.836 -6.757 2.729 0.0002 0.0000 -0.0001
H 5.589 -6.430 0.797 -0.0001 0.0000 0.0002
H 0.464 -2.005 2.807 0.0000 0.0000 -0.0002
H -1.172 -4.270 1.058 -0.0002 -0.0003 0.0000
H -1.111 -1.466 -2.707 0.0000 0.0002 0.0003
H -4.708 -1.356 0.829 -0.0004 -0.0001 -0.0003
H -6.148 2.924 0.978 0.0004 0.0001 -0.0002
H -3.975 5.973 -1.850 0.0015 0.0022 0.0035
H -1.954 6.048 1.179 -0.0244 -0.0395 -0.0572
H 0.750 5.381 -2.722 -0.0006 -0.0005 -0.0001
H -1.242 3.145 -4.175 -0.0009 0.0001 0.0003
H 2.462 1.070 -2.230 -0.0002 0.0001 0.0001